Geometry (calculated, gas phase, Å, at the energy minimum):

27
C12H11ClO3
C -2.450 1.608 -2.261
C 0.637 -1.172 -1.014
Cl -4.634 3.134 -1.861
H -2.501 1.941 -3.287
O 1.913 -3.161 -1.006
H 2.965 1.182 2.611
O 2.681 0.524 0.184
C 1.678 -2.116 -0.444
C -0.332 -0.596 -0.006
H 1.694 -0.012 2.985
O -0.261 -0.872 1.177
C -2.350 0.784 0.398
H -4.096 2.009 0.682
H 1.899 -2.223 1.658
H -0.722 0.397 -2.556
C 2.596 -0.274 1.094
H 3.383 -0.493 3.073
C -1.393 0.323 -0.508
C -1.453 0.739 -1.838
C -3.352 1.648 -0.012
C 2.424 -1.753 0.826
H 0.094 -1.710 -1.791
C 2.677 0.139 2.535
H 1.170 -0.343 -1.485
H -2.292 0.454 1.425
C -3.391 2.053 -1.342
H 3.413 -2.211 0.764

Structure: CC(=O)CC(=O)CC(=O)c1ccc(Cl)cc1

29
C12H13NO3
C -0.202 -1.178 1.466
C -0.359 1.041 0.191
H 0.555 5.639 0.783
O 1.839 -2.480 -0.183
H 1.648 -3.077 -2.635
H 0.672 1.175 2.079
H -1.192 -3.565 -0.338
C 0.723 -3.311 -2.118
H -0.653 -0.736 2.355
C -0.269 -3.500 0.237
C 0.317 1.713 1.212
H -0.033 -4.505 0.593
H -1.321 1.255 -1.705
C -0.798 1.776 -0.916
N 0.377 5.158 -0.081
H 0.450 -4.353 -2.280
C 0.549 3.076 1.133
H 0.883 -1.099 1.559
C -0.627 -0.412 0.229
C -0.572 3.135 -1.001
H -0.913 3.690 -1.864
C -0.559 -2.648 1.458
H -0.090 -2.694 -2.503
O -1.176 -0.979 -0.702
O -1.080 -3.150 2.429
H -0.218 5.676 -0.703
C 0.105 3.806 0.027
H 1.081 3.582 1.928
C 0.864 -3.031 -0.650

Structure: CC(=O)CC(=O)CC(=O)c1ccc(N)cc1